Computed positions (bohr), a relaxed molecule. Atoms in the order of the SMILES, hydrogens last

| atom | x (bohr) | y (bohr) | z (bohr) |
| --- | --- | --- | --- |
| C1 | -1.420 | 0.150 | 5.576 |
| Si2 | 1.145 | -0.740 | 3.319 |
| C3 | 1.311 | -4.264 | 3.055 |
| C4 | 4.247 | 0.500 | 4.458 |
| C5 | 0.446 | 0.648 | 0.132 |
| C6 | 2.450 | 0.018 | -1.930 |
| C7 | 0.948 | -0.886 | -4.257 |
| C8 | -1.707 | 0.107 | -3.847 |
| O9 | -1.655 | 2.778 | -4.497 |
| C10 | -3.802 | 3.724 | -5.402 |
| F11 | -4.496 | 2.658 | -7.594 |
| F12 | -3.490 | 6.172 | -5.801 |
| F13 | -5.765 | 3.430 | -3.825 |
| C14 | -2.094 | -0.192 | -1.016 |
| H15 | -1.564 | 2.198 | 5.766 |
| H16 | -1.064 | -0.632 | 7.450 |
| H17 | -3.252 | -0.552 | 4.941 |
| H18 | -0.487 | -5.074 | 2.457 |
| H19 | 1.783 | -5.095 | 4.882 |
| H20 | 2.756 | -4.866 | 1.712 |
| H21 | 4.716 | -0.258 | 6.318 |
| H22 | 5.775 | -0.011 | 3.171 |
| H23 | 4.215 | 2.557 | 4.606 |
| H24 | 0.377 | 2.702 | 0.347 |
| H25 | 3.554 | 1.692 | -2.381 |
| H26 | 3.785 | -1.435 | -1.332 |
| H27 | 0.847 | -2.943 | -4.295 |
| H28 | 1.737 | -0.250 | -6.044 |
| H29 | -3.127 | -0.825 | -5.006 |
| H30 | -3.700 | 0.882 | -0.316 |
| H31 | -2.466 | -2.193 | -0.655 |

Bonds of each atom but hydrogen, with their lengths:
C1: Si2 3.531, H15 2.062, H16 2.062, H17 2.062
Si2: C1 3.531, C3 3.538, C4 3.529, C5 3.546
C3: Si2 3.538, H18 2.061, H19 2.062, H20 2.063
C4: Si2 3.529, H21 2.063, H22 2.062, H23 2.063
C5: Si2 3.546, C6 2.944, C14 2.911, H24 2.066
C6: C5 2.944, C7 2.913, H25 2.055, H26 2.062
C7: C6 2.913, C8 2.864, H27 2.060, H28 2.054
C8: C7 2.864, O9 2.749, C14 2.873, H29 2.056
O9: C8 2.749, C10 2.515
C10: O9 2.515, F11 2.534, F12 2.500, F13 2.535
F11: C10 2.534
F12: C10 2.500
F13: C10 2.535
C14: C5 2.911, C8 2.873, H30 2.055, H31 2.067

C8 [C@H]: H29, O9, C14 anticlockwise seen from C7

SMILES: C[Si](C)(C)[C@H]1CC[C@H](OC(F)(F)F)C1